Calculated geometry and vibrations (gas phase, Å, at the energy minimum):

**C=C[C@H]1CC[C@@H](S)[C@@H](O)C1, C8H14OS**

24
C=C[C@H]1CC[C@@H](S)[C@@H](O)C1 C8H14OS
H -1.35 -0.11 2.37
H 0.71 -1.54 -1.70
S -1.37 1.51 -2.28
H -1.76 -0.63 -0.14
C -0.78 -1.12 -0.22
C 0.16 -0.51 0.83
H 0.54 2.89 -1.42
H -0.91 -1.38 -2.36
C 1.03 1.10 -0.92
H 1.07 -1.84 3.07
O 1.37 2.43 -1.22
H -0.32 -1.36 4.18
C -0.22 -0.97 -1.63
H -1.99 1.30 -1.11
C 0.11 0.48 -1.98
H 1.97 0.54 -0.97
H -0.45 1.55 0.57
H -0.94 -2.17 0.00
C -0.41 -0.63 2.20
C 0.47 0.95 0.48
H 0.62 0.53 -2.94
H 1.18 1.37 1.19
H 1.11 -1.07 0.80
C 0.14 -1.31 3.20

Frequencies (harmonic, cm-1): 74, 76, 164, 197, 225, 234, 259, 325, 354, 386, 413, 423, 442, 513, 571, 578, 657, 681, 795, 871, 901, 926, 934, 938, 966, 989, 1019, 1063, 1078, 1103, 1118, 1132, 1157, 1177, 1240, 1253, 1260, 1299, 1309, 1324, 1326, 1337, 1363, 1378, 1383, 1402, 1437, 1465, 1486, 1492, 1504, 1693, 2714, 3008, 3018, 3022, 3028, 3036, 3070, 3083, 3094, 3094, 3128, 3144, 3235, 3750
Zero-point energy: 130.3 kcal/mol
Entropy at 298.15 K (vibrations below 60 cm^-1 counted as 60): 417.9 J/(mol K)
Rotational constants (GHz): 1.897, 0.715, 0.623

**CS(=O)(=O)[C@H]1C[C@@H]1NCc1ccc(Br)cc1Oc1nnns1, C12H13BrN4O3S2**

35
CS(=O)(=O)[C@H]1C[C@@H]1NCc1ccc(Br)cc1Oc1nnns1 C12H13BrN4O3S2
H -2.04 -3.35 1.28
O 0.07 -2.48 2.93
C 1.90 -0.24 -2.86
H -1.91 -0.79 2.90
H 0.38 0.11 2.83
N -3.21 1.06 -1.15
H -0.31 2.36 2.01
N -0.08 1.63 1.35
H 3.32 -1.44 -1.79
N -3.72 2.21 -0.96
C 1.52 1.11 -0.44
H -0.72 -0.61 0.03
C -1.07 -3.50 0.81
O 1.32 -2.49 0.79
S -2.54 3.42 -1.05
H -0.68 -4.49 1.04
H -1.12 -3.35 -0.26
H 0.40 1.10 -3.66
Br 2.14 -1.15 -4.49
H 2.98 -0.24 0.33
C 0.98 0.80 -2.80
C 2.43 0.07 -0.54
N -1.87 1.02 -1.38
C 2.63 -0.61 -1.74
C -1.37 2.22 -1.35
C -0.26 0.36 1.99
S 0.08 -2.35 1.50
C -1.64 -0.21 2.03
O -0.09 2.53 -1.53
H 1.40 2.92 0.69
C 1.28 1.84 0.85
C -0.62 -0.80 1.09
H -2.43 0.36 1.56
C 0.81 1.44 -1.59
H 2.05 1.53 1.57

Frequencies (harmonic, cm-1): 23, 28, 35, 40, 53, 75, 84, 95, 108, 161, 171, 200, 211, 216, 236, 261, 279, 295, 299, 318, 339, 364, 402, 434, 453, 466, 507, 515, 531, 549, 583, 586, 619, 645, 653, 698, 723, 728, 761, 781, 802, 818, 832, 850, 889, 900, 934, 936, 956, 971, 972, 976, 992, 1025, 1074, 1083, 1096, 1103, 1113, 1137, 1148, 1176, 1183, 1202, 1237, 1242, 1270, 1274, 1289, 1293, 1325, 1332, 1353, 1361, 1373, 1425, 1435, 1461, 1463, 1480, 1488, 1496, 1502, 1524, 1621, 1651, 2995, 3061, 3084, 3106, 3150, 3168, 3175, 3192, 3199, 3219, 3222, 3252, 3525
Zero-point energy: 158.6 kcal/mol
Entropy at 298.15 K (vibrations below 60 cm^-1 counted as 60): 632.5 J/(mol K)
Rotational constants (GHz): 0.215, 0.166, 0.116

**CNc1cc(CC[C@H](B(O)O)c2cnccc2CN)ccc1CN, C17H25BN4O2**

49
CNc1cc(CC[C@H](B(O)O)c2cnccc2CN)ccc1CN C17H25BN4O2
H -2.46 -1.41 -2.39
H -2.95 0.77 -0.94
H 0.53 1.47 -3.14
C -1.36 -0.99 0.63
H -1.87 4.23 -0.19
H 0.38 2.72 2.88
C 0.39 1.71 -0.35
C 0.76 1.74 1.01
C -3.51 -0.16 -1.07
C -0.65 -2.57 -1.05
C 0.61 -2.30 1.01
C 1.80 0.81 1.59
N -0.79 3.56 1.42
N -2.66 -1.28 -1.40
H 2.07 0.92 -1.40
B 3.18 1.53 1.87
H 0.93 -0.29 -0.84
N -0.89 -2.25 -3.47
H 2.01 0.03 0.85
H -0.83 0.19 2.82
H 1.12 -3.66 -0.58
O 4.22 0.76 2.30
C -0.84 -3.24 -2.39
H -0.96 -2.71 -4.37
H 2.60 3.33 1.42
H -4.05 -0.36 -0.14
C 0.13 2.68 1.82
C -0.06 -0.58 2.74
C 1.33 0.06 2.86
C -1.13 3.52 0.13
H -4.24 -0.03 -1.86
C -1.57 -1.60 -0.61
H 1.32 0.73 3.72
H -0.05 -1.68 -3.47
O 3.39 2.87 1.71
N 0.44 0.60 -2.64
H -0.55 0.38 -2.59
C 0.42 -2.91 -0.23
H -2.04 -0.22 0.97
C -0.57 2.62 -0.77
C -0.28 -1.33 1.44
H -0.04 -3.98 -2.52
H 1.46 -2.58 1.62
H -1.79 -3.78 -2.39
H -0.90 2.64 -1.80
C 1.01 0.70 -1.30
H 2.08 -0.69 3.08
H -0.20 -1.26 3.58
H 5.01 1.28 2.45

Frequencies (harmonic, cm-1): 29, 32, 40, 53, 72, 86, 101, 104, 114, 128, 141, 159, 191, 205, 208, 217, 237, 254, 269, 274, 291, 316, 323, 336, 358, 374, 432, 441, 453, 455, 478, 496, 498, 547, 548, 556, 582, 583, 606, 631, 651, 667, 701, 724, 738, 750, 764, 789, 796, 821, 836, 858, 877, 879, 896, 912, 920, 930, 955, 958, 985, 993, 1015, 1021, 1034, 1043, 1047, 1076, 1088, 1094, 1115, 1138, 1155, 1157, 1169, 1180, 1188, 1192, 1199, 1207, 1226, 1238, 1240, 1259, 1270, 1282, 1304, 1324, 1336, 1357, 1359, 1371, 1377, 1381, 1386, 1406, 1423, 1429, 1442, 1457, 1479, 1484, 1491, 1498, 1502, 1503, 1513, 1523, 1534, 1575, 1601, 1632, 1638, 1655, 1661, 1669, 2984, 3008, 3029, 3038, 3038, 3049, 3066, 3072, 3074, 3092, 3093, 3133, 3144, 3163, 3168, 3182, 3186, 3192, 3473, 3490, 3507, 3576, 3582, 3835, 3852
Zero-point energy: 262.5 kcal/mol
Entropy at 298.15 K (vibrations below 60 cm^-1 counted as 60): 666.1 J/(mol K)
Rotational constants (GHz): 0.353, 0.190, 0.164